Calculated geometry (gas phase, Å, at the energy minimum):

25
C8H13NO2S
H -1.638 -0.775 -1.008
H 3.857 -1.955 0.438
H -1.620 2.034 1.988
C 0.194 0.364 -1.150
H 3.764 -0.409 -0.444
H 4.463 -0.470 1.186
H -3.488 -0.384 0.109
C -0.975 1.280 1.542
H -2.758 -0.717 1.695
H -0.075 1.772 1.186
C -0.572 1.115 -3.581
H 1.398 -2.361 -0.118
C 3.700 -0.882 0.531
C -2.938 0.056 0.939
H -0.886 1.414 -4.551
H -3.553 0.837 1.382
H 0.623 1.212 -0.613
O -0.265 -1.284 0.435
O 1.147 -0.693 -1.223
H -0.688 0.560 2.317
C 1.066 -1.333 0.020
N -1.701 0.649 0.448
C -0.950 -0.262 -0.337
S 2.104 -0.539 1.297
C -0.208 0.770 -2.487
SMILES: C#C[C@@H]1O[C@@H](SC)O[C@H]1N(C)C

25
C8H13NO2S
C -1.448 1.029 1.762
O -0.691 1.757 -0.366
C 0.531 1.739 -1.065
H -0.103 -1.788 -0.769
O 1.229 0.617 -0.583
S 0.298 1.720 -2.831
C -0.634 0.191 -3.007
H -0.020 -0.663 -2.736
C -0.503 -1.532 0.218
N 0.510 -0.944 1.080
H -0.906 0.125 -4.057
H 1.384 -2.777 1.527
C -2.387 0.726 2.451
H 2.405 -1.374 1.853
H 0.131 2.340 1.423
H -0.876 -2.441 0.688
H -1.336 -0.848 0.088
H 1.681 0.676 1.430
H -3.217 0.446 3.050
C 1.684 -1.799 1.156
H -1.533 0.225 -2.400
H 1.094 2.658 -0.853
C -0.304 1.444 0.967
H 2.171 -1.932 0.182
C 0.839 0.404 0.793
SMILES: C#C[C@@H]1O[C@H](SC)O[C@@H]1N(C)C

25
C8H13NO2S
H 0.783 -0.415 -1.215
O 0.364 1.265 -0.078
S -1.782 1.284 -1.578
H -2.016 -3.479 -1.619
H -1.305 2.205 0.620
C -0.466 -0.847 0.519
H -0.143 -1.319 1.444
H 2.195 1.203 1.824
H -3.567 -0.019 -0.628
C 3.101 0.030 -0.384
C -1.013 1.306 0.082
H -4.087 1.008 -1.982
H 3.009 -0.318 2.246
H 3.004 -0.398 -1.380
N 1.982 -0.399 0.442
O -1.368 0.201 0.868
C -1.579 -2.728 -1.010
H 1.259 -0.177 2.405
H 3.164 1.121 -0.471
H 4.026 -0.335 0.058
H -3.832 1.727 -0.385
C -1.087 -1.860 -0.334
C 2.115 0.112 1.799
C -3.483 0.965 -1.079
C 0.728 -0.133 -0.165
SMILES: C#C[C@@H]1O[C@H](SC)O[C@H]1N(C)C

28
C8H16O2S2
H -2.389 1.434 -1.699
H -3.472 -0.841 -1.752
C 1.455 0.536 2.950
H -2.593 -2.261 -1.180
C -1.441 -0.422 -1.149
S -0.149 0.970 2.218
H 0.549 -0.439 -0.285
O 2.962 2.314 1.248
C -1.696 1.067 -0.942
H 1.294 -0.219 3.716
H -2.133 1.261 0.038
O 2.992 0.694 -0.297
C -0.405 -0.949 -0.151
H 2.107 -0.815 1.393
H -0.770 1.640 -1.018
H 1.796 1.457 3.423
H -1.555 -0.295 -3.308
S -0.858 -0.840 1.611
H 3.242 1.458 -0.833
C -0.860 -0.648 -2.545
C 2.823 1.156 0.959
H -0.673 -1.708 -2.724
H 3.396 -0.229 2.433
H -3.184 -1.060 -0.025
H -0.243 -2.016 -0.324
C 2.471 0.060 1.929
C -2.750 -1.194 -1.015
H 0.082 -0.110 -2.669
SMILES: CC(C)(C)CSSCCC(=O)O